Conformers (computed, gas phase, atoms numbered as in the SMILES, hydrogens last, machine-learned potential, ±0.004 eV)

C=C(C(N)=O)C1CCC1:

| conformer | shape | ΔE (eV) |
| --- | --- | --- |
| 1 | C1-C2-C3-N4 28°; C2-C3-N4-H12 19°; C1-C2-C6-C7 -12° | 0.000 |
| 2 | C1-C2-C3-N4 179°; C2-C3-N4-H12 13°; C1-C2-C6-C7 114° | 0.018 |
| 3 | C1-C2-C3-N4 24°; C2-C3-N4-H12 172°; C1-C2-C6-C7 -1° | 0.023 |
| 4 | C1-C2-C3-N4 35°; C2-C3-N4-H12 174°; C1-C2-C6-C7 -140° | 0.034 |
| 5 | C1-C2-C3-N4 -28°; C2-C3-N4-H12 -173°; C1-C2-C6-C7 -57° | 0.071 |

C=C(C(N)=O)N1C[C@H](NS(=O)(=O)c2nnn(CN)n2)CN1:

| conformer | shape | ΔE (eV) |
| --- | --- | --- |
| 1 | C1-C2-C3-N4 -145°; C2-C3-N4-H24 -174°; C1-C2-N6-C7 -127°; C7-C8-N9-S10 4°; C8-N9-S10-O11 35°; hydrogen bond N21-H···N14 2.18 Å | 0.000 |
| 2 | C1-C2-C3-N4 153°; C2-C3-N4-H24 -168°; C1-C2-N6-C7 118°; C7-C8-N9-S10 72°; C8-N9-S10-O11 -1°; hydrogen bond N18-H···O5 2.05 Å | 0.016 |
| 3 | C1-C2-C3-N4 -171°; C2-C3-N4-H24 -2°; C1-C2-N6-C7 -3°; C7-C8-N9-S10 -64°; C8-N9-S10-O11 -178° | 0.079 |
| 4 | C1-C2-C3-N4 -176°; C2-C3-N4-H24 -174°; C1-C2-N6-C7 -5°; C7-C8-N9-S10 122°; C8-N9-S10-O11 44° | 0.121 |
| 5 | C1-C2-C3-N4 -153°; C2-C3-N4-H24 170°; C1-C2-N6-C7 -121°; C7-C8-N9-S10 90°; C8-N9-S10-O11 -151° | 0.279 |

C=C(C(N)=O)c1cc(Nc2ccccc2)nnn1:

| conformer | shape | ΔE (eV) |
| --- | --- | --- |
| 1 | C1-C2-C3-N4 -164°; C2-C3-N4-H21 176°; C1-C2-C6-C7 -37°; C7-C8-N9-C10 -1°; C8-N9-C10-C11 -48°; hydrogen bond N4-H···N18 1.98 Å | 0.000 |
| 2 | C1-C2-C3-N4 166°; C2-C3-N4-H21 -11°; C1-C2-C6-C7 34°; C7-C8-N9-C10 -5°; C8-N9-C10-C11 135°; hydrogen bond N4-H···N18 1.97 Å | 0.001 |
| 3 | C1-C2-C3-N4 -164°; C2-C3-N4-H21 12°; C1-C2-C6-C7 -38°; C7-C8-N9-C10 -176°; C8-N9-C10-C11 171°; hydrogen bond N4-H···N18 1.99 Å | 0.070 |
| 4 | C1-C2-C3-N4 39°; C2-C3-N4-H21 178°; C1-C2-C6-C7 -176°; C7-C8-N9-C10 -6°; C8-N9-C10-C11 -38° | 0.071 |

C=C(C(N)=O)c1cccc(OC(F)(F)F)c1:

| conformer | shape | ΔE (eV) |
| --- | --- | --- |
| 1 | C1-C2-C3-N4 -167°; C2-C3-N4-H19 174°; C1-C2-C6-C7 52°; C9-C10-O11-C12 180°; C10-O11-C12-F13 -60° | 0.000 |
| 2 | C1-C2-C3-N4 -167°; C2-C3-N4-H19 8°; C1-C2-C6-C7 -127°; C9-C10-O11-C12 -175°; C10-O11-C12-F13 59° | 0.001 |
| 3 | C1-C2-C3-N4 -167°; C2-C3-N4-H19 173°; C1-C2-C6-C7 -128°; C9-C10-O11-C12 -1°; C10-O11-C12-F13 -179° | 0.002 |
| 4 | C1-C2-C3-N4 -167°; C2-C3-N4-H19 173°; C1-C2-C6-C7 51°; C9-C10-O11-C12 -6°; C10-O11-C12-F13 -177° | 0.005 |
| 5 | C1-C2-C3-N4 45°; C2-C3-N4-H19 175°; C1-C2-C6-C7 140°; C9-C10-O11-C12 -178°; C10-O11-C12-F13 -62° | 0.039 |

C=C(C(N)=O)c1ccccn1:

| conformer | shape | ΔE (eV) |
| --- | --- | --- |
| 1 | C1-C2-C3-N4 -165°; C2-C3-N4-H14 174°; C1-C2-C6-C7 -37°; hydrogen bond N4-H···N11 1.98 Å | 0.000 |
| 2 | C1-C2-C3-N4 43°; C2-C3-N4-H14 15°; C1-C2-C6-C7 -179° | 0.111 |
| 3 | C1-C2-C3-N4 -155°; C2-C3-N4-H14 14°; C1-C2-C6-C7 -143° | 0.158 |

C=C(C(N)=O)n1nc(/C=N/O)nc1N(CS)c1ncns1:

| conformer | shape | ΔE (eV) |
| --- | --- | --- |
| 1 | C1-C2-C3-N4 -171°; C2-C3-N4-H24 19°; C1-C2-N6-N7 123°; N7-C8-C9-N10 -180°; C9-N10-O11-H27 180°; hydrogen bond N4-H···N7 2.11 Å | 0.000 |
| 2 | C1-C2-C3-N4 39°; C2-C3-N4-H24 24°; C1-C2-N6-N7 30°; N7-C8-C9-N10 179°; C9-N10-O11-H27 -180° | 0.032 |
| 3 | C1-C2-C3-N4 172°; C2-C3-N4-H24 -20°; C1-C2-N6-N7 -128°; N7-C8-C9-N10 -6°; C9-N10-O11-H27 180°; hydrogen bond N4-H···N7 2.07 Å | 0.056 |
| 4 | C1-C2-C3-N4 39°; C2-C3-N4-H24 177°; C1-C2-N6-N7 29°; N7-C8-C9-N10 -6°; C9-N10-O11-H27 180° | 0.084 |
| 5 | C1-C2-C3-N4 -44°; C2-C3-N4-H24 -177°; C1-C2-N6-N7 -28°; N7-C8-C9-N10 3°; C9-N10-O11-H27 -180° | 0.129 |